## Molecules in contact (computed, gas phase, best geometry found, against the relaxed molecules far apart, ±0.1 kcal/mol)

pair: energy gained on contact (kcal/mol)
CSC1C=C1 with CC (ethane): 2.1
CSC (dimethyl sulfide) with Clc1ccccc1 (chlorobenzene): 4.0
O=CC=O (glyoxal) with CC#N (acetonitrile): 4.8
NC(N)=O (urea) with CSSC (dimethyl disulfide): 7.1
C[SiH2]N with NC=O (formamide): 8.2
c1ccncc1 (pyridine) with Oc1ccccn1 (2-hydroxypyridine): 10.6